Calculated positions (Å), relaxed molecules. Atoms in the order of the SMILES, hydrogens last

C#CC[C@H](/C=C/C)OC=C

{"atoms": ["C", "C", "C", "C", "C", "C", "C", "O", "C", "C", "H", "H", "H", "H", "H", "H", "H", "H", "H", "H", "H", "H"],
 "positions": [[3.451, 0.885, 0.06], [2.602, 0.317, 0.7], [1.566, -0.385, 1.45], [0.324, -0.659, 0.601], [-0.378, 0.602, 0.209], [-0.389, 1.092, -1.028], [-1.03, 2.381, -1.425], [-0.498, -1.473, 1.438], [-1.494, -2.175, 0.843], [-1.835, -2.205, -0.445], [4.203, 1.39, -0.492], [1.273, 0.2, 2.323], [1.951, -1.338, 1.811], [0.614, -1.226, -0.287], [-0.859, 1.141, 1.019], [0.104, 0.527, -1.814], [-1.804, 2.217, -2.175], [-0.297, 3.061, -1.863], [-1.483, 2.873, -0.566], [-2.017, -2.765, 1.582], [-2.649, -2.849, -0.738], [-1.355, -1.611, -1.205]]}

C=CCC(=O)CC

{"atoms": ["C", "C", "C", "C", "O", "C", "C", "H", "H", "H", "H", "H", "H", "H", "H", "H", "H"],
 "positions": [[1.987, 0.525, 1.848], [0.924, 1.155, 1.353], [-0.453, 0.559, 1.284], [-0.849, 0.413, -0.177], [-1.34, 1.337, -0.786], [-0.547, -0.918, -0.821], [-0.778, -0.931, -2.32], [1.907, -0.471, 2.264], [2.96, 0.994, 1.859], [1.026, 2.151, 0.94], [-1.177, 1.223, 1.756], [-0.464, -0.409, 1.785], [-1.168, -1.663, -0.315], [0.485, -1.177, -0.568], [-1.807, -0.669, -2.553], [-0.138, -0.204, -2.814], [-0.567, -1.915, -2.732]]}

C=C(C)C1=CCC[C@H]1CF

{"atoms": ["C", "C", "C", "C", "C", "C", "C", "C", "C", "F", "H", "H", "H", "H", "H", "H", "H", "H", "H", "H", "H", "H", "H"],
 "positions": [[-1.496, 1.244, -1.582], [-1.506, 0.567, -0.424], [-2.798, 0.228, 0.262], [-0.267, 0.144, 0.227], [-0.175, -0.498, 1.404], [1.249, -0.795, 1.784], [2.047, 0.1, 0.821], [1.113, 0.324, -0.379], [1.33, -0.715, -1.46], [2.578, -0.532, -2.049], [-2.419, 1.558, -2.047], [-0.576, 1.506, -2.085], [-2.901, -0.851, 0.386], [-3.646, 0.592, -0.313], [-2.839, 0.675, 1.256], [-1.02, -0.795, 2.01], [1.46, -0.572, 2.83], [1.472, -1.856, 1.638], [2.244, 1.058, 1.302], [3.003, -0.327, 0.522], [1.252, 1.312, -0.82], [1.312, -1.721, -1.036], [0.582, -0.644, -2.248]]}

C=C(C)/C=C\c1cccc(CCO)c1

{"atoms": ["C", "C", "C", "C", "C", "C", "C", "C", "C", "C", "C", "C", "O", "C", "H", "H", "H", "H", "H", "H", "H", "H", "H", "H", "H", "H", "H", "H", "H", "H"],
 "positions": [[2.2, 0.019, 3.749], [1.401, -0.385, 2.748], [1.988, -1.025, 1.52], [-0.048, -0.261, 2.931], [-1.053, -0.416, 2.051], [-0.974, -0.603, 0.59], [-1.606, -1.691, -0.019], [-1.547, -1.857, -1.395], [-0.876, -0.927, -2.185], [-0.265, 0.183, -1.604], [0.382, 1.241, -2.455], [-0.592, 2.375, -2.765], [-1.717, 1.931, -3.502], [-0.327, 0.332, -0.219], [1.79, 0.458, 4.648], [3.275, -0.08, 3.685], [3.026, -1.294, 1.707], [1.957, -0.362, 0.658], [1.436, -1.924, 1.247], [-0.341, -0.054, 3.955], [-2.06, -0.376, 2.454], [-2.129, -2.414, 0.594], [-2.024, -2.711, -1.856], [-0.83, -1.06, -3.258], [0.724, 0.807, -3.394], [1.25, 1.658, -1.94], [-0.904, 2.855, -1.833], [-0.106, 3.124, -3.386], [-2.164, 1.262, -2.976], [0.134, 1.194, 0.249]]}

COCN(C=O)CCc1ccccc1

{"atoms": ["C", "O", "C", "N", "C", "O", "C", "C", "C", "C", "C", "C", "C", "C", "H", "H", "H", "H", "H", "H", "H", "H", "H", "H", "H", "H", "H", "H", "H"],
 "positions": [[-0.799, 1.19, -3.469], [-1.33, 0.854, -2.202], [-0.401, 1.012, -1.164], [0.69, 0.075, -1.232], [1.945, 0.47, -1.558], [2.902, -0.274, -1.643], [0.431, -1.337, -0.997], [0.87, -1.782, 0.401], [0.196, -0.981, 1.478], [-1.114, -1.267, 1.866], [-1.771, -0.474, 2.798], [-1.125, 0.623, 3.359], [0.182, 0.916, 2.985], [0.836, 0.116, 2.053], [0.016, 0.522, -3.753], [-1.608, 1.094, -4.185], [-0.432, 2.221, -3.475], [0.028, 2.019, -1.175], [-0.958, 0.861, -0.243], [2.017, 1.555, -1.735], [-0.638, -1.495, -1.136], [0.969, -1.913, -1.748], [0.631, -2.842, 0.509], [1.952, -1.676, 0.471], [-1.623, -2.119, 1.43], [-2.785, -0.711, 3.09], [-1.635, 1.242, 4.084], [0.695, 1.761, 3.423], [1.855, 0.343, 1.765]]}

CC(C)(C)COS(=O)(=O)O

{"atoms": ["C", "C", "C", "C", "C", "O", "S", "O", "O", "O", "H", "H", "H", "H", "H", "H", "H", "H", "H", "H", "H", "H"],
 "positions": [[-1.799, 0.141, 0.007], [-0.517, 0.005, -0.81], [-0.174, 1.331, -1.481], [-0.686, -1.085, -1.866], [0.627, -0.438, 0.085], [0.822, 0.569, 1.116], [1.884, 0.254, 2.213], [3.013, -0.36, 1.629], [1.962, 1.414, 3.016], [1.173, -0.889, 3.048], [-2.046, -0.8, 0.503], [-2.632, 0.407, -0.645], [-1.7, 0.915, 0.765], [-0.025, 2.118, -0.743], [-0.984, 1.635, -2.145], [0.737, 1.242, -2.074], [-0.933, -2.044, -1.407], [-1.493, -0.821, -2.549], [0.224, -1.21, -2.453], [0.397, -1.386, 0.573], [1.559, -0.532, -0.472], [0.59, -0.467, 3.691]]}

O=C(O)CN(CCO)C(=O)O

{"atoms": ["O", "C", "O", "C", "N", "C", "C", "O", "C", "O", "O", "H", "H", "H", "H", "H", "H", "H", "H", "H"],
 "positions": [[1.025, -1.021, 1.495], [1.5, 0.048, 1.209], [2.565, 0.566, 1.832], [0.981, 0.994, 0.147], [0.057, 0.371, -0.759], [-1.374, 0.568, -0.585], [-1.9, -0.04, 0.707], [-1.72, -1.432, 0.754], [0.613, -0.5, -1.638], [1.802, -0.735, -1.688], [-0.285, -1.062, -2.471], [2.839, -0.073, 2.502], [1.839, 1.392, -0.389], [0.484, 1.822, 0.654], [-1.876, 0.107, -1.428], [-1.585, 1.641, -0.6], [-2.972, 0.154, 0.763], [-1.436, 0.446, 1.574], [-0.787, -1.584, 0.946], [0.23, -1.659, -3.024]]}

C/N=C/C=C\CF

{"atoms": ["C", "N", "C", "C", "C", "C", "F", "H", "H", "H", "H", "H", "H", "H", "H"],
 "positions": [[1.141, -2.138, -0.472], [0.492, -0.887, -0.139], [0.192, -0.117, -1.109], [-0.468, 1.172, -0.915], [-0.862, 1.667, 0.267], [-0.71, 1.007, 1.595], [-1.285, 1.823, 2.563], [2.103, -2.186, 0.036], [0.536, -2.963, -0.099], [1.296, -2.266, -1.549], [0.422, -0.397, -2.143], [-0.645, 1.758, -1.807], [-1.343, 2.636, 0.298], [0.336, 0.853, 1.853], [-1.206, 0.038, 1.624]]}